Reaction energies (calculated, gas phase, 298.15 K, machine-learned potential, ±0.6 kcal/mol)

reaction: type, ΔH (kcal/mol), Gibbs energy of reaction (kcal/mol)
C=C(C)CP(=O)(O)O + ClCl → C=C(C)C(Cl)P(=O)(O)O + Cl: chlorination of a saturated carbon, -24.0, -23.0
C=C(C)CP(=O)(O)O + C → C=CC + CCP(=O)(O)O: exchange of groups with methane, 6.1, 3.4
C=C(C)CP(=O)(O)O + Br → CC(CBr)CP(=O)(O)O: addition of hydrogen bromide to the C=C bond, -14.6, -3.9
C=C(C)CP(=O)(O)O + [H][H] → CC(C)CP(=O)(O)O: hydrogenation of the C=C bond, -27.9, -19.2
C=C(C)CP(=O)(O)O + Cl → CC(CCl)CP(=O)(O)O: addition of hydrogen chloride to the C=C bond, -12.9, -1.8
C=C(C)CP(=O)(O)O + O → CC(C)(O)CP(=O)(O)O: addition of water to the C=C bond, -14.6, -2.2
C=C(C)CP(=O)(O)O + O → CC(CO)CP(=O)(O)O: addition of water to the C=C bond, -11.4, 1.6
C=C(C)CP(=O)(O)O + BrBr → CC(Br)(CBr)CP(=O)(O)O: addition of bromine to the C=C bond, -28.0, -15.4
C=CCP(=O)(O)O + ClCl → C=CC(Cl)P(=O)(O)O + Cl: chlorination of a saturated carbon, -24.0, -23.2
C=CCP(=O)(O)O + C=CC=C → O=P(O)(O)CC1CC=CCC1: Diels-Alder reaction with 1,3-butadiene, -39.9, -25.3
C=CCP(=O)(O)O + BrBr → O=P(O)(O)CC(Br)CBr: addition of bromine to the C=C bond, -28.6, -16.4
C=CCP(=O)(O)O + O → O=P(O)(O)CCCO: addition of water to the C=C bond, -13.7, -0.4
C=CCP(=O)(O)O + Cl → O=P(O)(O)CCCCl: addition of hydrogen chloride to the C=C bond, -15.0, -4.7
C=CCP(=O)(O)O + Br → O=P(O)(O)CCCBr: addition of hydrogen bromide to the C=C bond, -17.4, -6.1
C=CCP(=O)(O)O + Cl → CC(Cl)CP(=O)(O)O: addition of hydrogen chloride to the C=C bond, -17.2, -5.9
C=CCP(=O)(O)O + Br → CC(Br)CP(=O)(O)O: addition of hydrogen bromide to the C=C bond, -18.1, -6.2
CC#CCP(=O)(O)O + C → C#CCP(=O)(O)O + CC: exchange of groups with methane, 7.3, 7.5
CC#CCP(=O)(O)O + [H][H] → CC=CCP(=O)(O)O: hydrogenation of the C#C bond to C=C, -40.1, -30.6
CC#CCP(=O)(O)O + ClCl → O=P(O)(O)CC#CCCl + Cl: chlorination of a saturated carbon, -24.2, -23.1
CC#CCP(=O)(O)O + ClCl → CC#CC(Cl)P(=O)(O)O + Cl: chlorination of a saturated carbon, -22.5, -21.7
CC(=O)CCP(=O)(O)O + C → CC=O + CCCP(=O)(O)O: exchange of groups with methane, 13.0, 9.3
CC(=O)CCP(=O)(O)O + ClCl → CC(=O)C(Cl)CP(=O)(O)O + Cl: chlorination of a saturated carbon, -26.6, -26.0
CC(=O)CCP(=O)(O)O + [H][H] → CC(O)CCP(=O)(O)O: hydrogenation of the C=O bond, -14.9, -5.3
CC(=O)CCP(=O)(O)O + CO → COC(C)(O)CCP(=O)(O)O: addition of methanol to the carbonyl group, -8.7, 5.7
CC(=O)CCP(=O)(O)O + NO → CC(CCP(=O)(O)O)=NO + O: oxime formation, -10.0, -8.1
CC(=O)CCP(=O)(O)O + C → CC + O=CCCP(=O)(O)O: exchange of groups with methane, 10.9, 10.5
CC(=O)CCP(=O)(O)O + C#N → CC(O)(C#N)CCP(=O)(O)O: addition of hydrogen cyanide to the carbonyl group, -10.9, 1.0
CC(=O)CCP(=O)(O)O + O → CC(O)(O)CCP(=O)(O)O: hydration of the carbonyl group, -6.5, 6.6